# Conformers, computed (isolated molecules, atoms numbered as in the SMILES, hydrogens last, ±0.1 kcal/mol)

## CC(=O)O[C@@H](C=O)/C=C/C(C)C

conformer: shape | relative energy (kcal/mol)
- 1: C1-C2-O4-C5 -175°; C2-O4-C5-C6 70°; O4-C5-C6-O7 11°; O4-C5-C8-C9 130°; C8-C9-C10-C11 -120° | 0.00
- 2: C1-C2-O4-C5 -174°; C2-O4-C5-C6 70°; O4-C5-C6-O7 10°; O4-C5-C8-C9 130°; C8-C9-C10-C11 1° | 0.14
- 3: C1-C2-O4-C5 -174°; C2-O4-C5-C6 71°; O4-C5-C6-O7 9°; O4-C5-C8-C9 132°; C8-C9-C10-C11 124° | 0.17
- 4: C1-C2-O4-C5 -173°; C2-O4-C5-C6 73°; O4-C5-C6-O7 2°; O4-C5-C8-C9 -4°; C8-C9-C10-C11 119° | 0.81
- 5: C1-C2-O4-C5 -174°; C2-O4-C5-C6 72°; O4-C5-C6-O7 9°; O4-C5-C8-C9 -102°; C8-C9-C10-C11 -118° | 1.14

## CC(=O)O[C@@H](C=O)/C=C\C(C)C

- 1: C1-C2-O4-C5 -174°; C2-O4-C5-C6 72°; O4-C5-C6-O7 7°; O4-C5-C8-C9 142°; C8-C9-C10-C11 112° | 0.00
- 2: C1-C2-O4-C5 178°; C2-O4-C5-C6 64°; O4-C5-C6-O7 -164°; O4-C5-C8-C9 152°; C8-C9-C10-C11 111° | 0.14
- 3: C1-C2-O4-C5 -174°; C2-O4-C5-C6 71°; O4-C5-C6-O7 7°; O4-C5-C8-C9 -53°; C8-C9-C10-C11 -128° | 0.55
- 4: C1-C2-O4-C5 176°; C2-O4-C5-C6 159°; O4-C5-C6-O7 -151°; O4-C5-C8-C9 121°; C8-C9-C10-C11 116° | 0.69